Enthalpies of isomers, computed (gas phase, 298.15 K)

**C14H16O2 (±0.011 eV)**

{"isomer": "C=CCCOC(=O)/C=C\\Cc1ccccc1", "enthalpy_above_the_lowest_of_these_ev": 0.070}
{"isomer": "C=CCCOC(=O)/C=C/Cc1ccccc1", "enthalpy_above_the_lowest_of_these_ev": 0.000}

**C14H22N6O3 (±0.014 eV)**

{"isomer": "CC(=O)Nc1cc(NC(=O)N[C@@H]2CCC[C@@H]3OC[C@@H](N)[C@@H]32)n[nH]1", "enthalpy_above_the_lowest_of_these_ev": 0.000}
{"isomer": "CC(=O)Nc1cc(NC(=O)N[C@@H]2CCC[C@@H]3OC[C@H](N)[C@H]32)n[nH]1", "enthalpy_above_the_lowest_of_these_ev": 0.037}
{"isomer": "CC(=O)Nc1cc(NC(=O)N[C@@H]2CCC[C@@H]3OC[C@@H](N)[C@H]32)n[nH]1", "enthalpy_above_the_lowest_of_these_ev": 0.003}
{"isomer": "CC(=O)Nc1cc(NC(=O)N[C@@H]2CCC[C@H]3OC[C@@H](N)[C@@H]23)n[nH]1", "enthalpy_above_the_lowest_of_these_ev": 0.144}

**C7H11NO3 (±0.009 eV)**

{"isomer": "CC(=O)C/C=C(/O)CC(N)=O", "enthalpy_above_the_lowest_of_these_ev": 0.000}
{"isomer": "CC(=O)C/C=C(\\O)CC(N)=O", "enthalpy_above_the_lowest_of_these_ev": 0.013}

**C6H14ClNOSi (±0.02 eV)**

{"isomer": "C[Si](C)(C)C[C@@H](Cl)C(N)=O", "enthalpy_above_the_lowest_of_these_ev": 0.000}
{"isomer": "C[Si](C)(C)C/C(CCl)=N\\O", "enthalpy_above_the_lowest_of_these_ev": 2.055}
{"isomer": "C[Si](C)(C)[C@@H](CCCl)N=O", "enthalpy_above_the_lowest_of_these_ev": 2.854}
{"isomer": "C[Si](C)(C)CNC(=O)CCl", "enthalpy_above_the_lowest_of_these_ev": 0.380}
{"isomer": "C[Si](C)(C)[C@@H](Cl)CC(N)=O", "enthalpy_above_the_lowest_of_these_ev": 0.030}

**C3H5FO2 (±0.013 eV)**

{"isomer": "FC1COOC1", "enthalpy_above_the_lowest_of_these_ev": 1.728}
{"isomer": "CO[C@@H]1O[C@H]1F", "enthalpy_above_the_lowest_of_these_ev": 0.275}
{"isomer": "OC[C@@H]1O[C@H]1F", "enthalpy_above_the_lowest_of_these_ev": 0.000}

**C4H7NO2 (±0.007 eV)**

{"isomer": "C/N=C\\C(=O)OC", "enthalpy_above_the_lowest_of_these_ev": 0.102}
{"isomer": "C/N=C/C(=O)OC", "enthalpy_above_the_lowest_of_these_ev": 0.000}

**C7H5N (±0.016 eV)**

{"isomer": "C#CCC#CCC#N", "enthalpy_above_the_lowest_of_these_ev": 2.055}
{"isomer": "3-ethynylpyridine (C#Cc1cccnc1)", "enthalpy_above_the_lowest_of_these_ev": 0.000}
{"isomer": "C#C/C=C/C(=C)C#N", "enthalpy_above_the_lowest_of_these_ev": 1.068}
{"isomer": "(4-pyridyl)acetylene (C#Cc1ccncc1)", "enthalpy_above_the_lowest_of_these_ev": 0.007}
{"isomer": "CC#C[C@@H]1C=C1C#N", "enthalpy_above_the_lowest_of_these_ev": 2.580}

**C9H14O2 (±0.009 eV)**

{"isomer": "CC(=O)/C=C\\[C@@H](O)C1CCC1", "enthalpy_above_the_lowest_of_these_ev": 0.014}
{"isomer": "CC(=O)/C=C/[C@@H](O)C1CCC1", "enthalpy_above_the_lowest_of_these_ev": 0.000}